**Calculated effects of one substituent (isolated molecules, 298.15 K, ±2 kJ/mol)**

**Bond dissociation enthalpy**

{"substituent": "methoxymethyl", "molecule": "COCCC(O)c1ccccc1", "product": "COCC[CH]c1ccccc1 + [OH]", "bond_dissociation_enthalpy_kj_per_mol": 360.0}
{"substituent": "H", "molecule": "CC(O)c1ccccc1", "product": "C[CH]c1ccccc1 + [OH]", "bond_dissociation_enthalpy_kj_per_mol": 350.1}
{"substituent": "carboxymethyl", "molecule": "O=C(O)CCC(O)c1ccccc1", "product": "O=C(O)CC[CH]c1ccccc1 + [OH]", "bond_dissociation_enthalpy_kj_per_mol": 356.0}
{"substituent": "formyl", "molecule": "O=CCC(O)c1ccccc1", "product": "O=CC[CH]c1ccccc1 + [OH]", "bond_dissociation_enthalpy_kj_per_mol": 357.4}
{"substituent": "carbamoyl", "molecule": "NC(=O)CC(O)c1ccccc1", "product": "NC(=O)C[CH]c1ccccc1 + [OH]", "bond_dissociation_enthalpy_kj_per_mol": 359.3}
{"substituent": "hydroxy", "molecule": "OCC(O)c1ccccc1", "product": "OC[CH]c1ccccc1 + [OH]", "bond_dissociation_enthalpy_kj_per_mol": 363.4}

**Esterification with methanol with CO**

{"substituent": "cyanomethyl", "molecule": "N#CCC(NBr)C(=O)O", "product": "COC(=O)C(CC#N)NBr + O", "reaction_enthalpy_kj_per_mol": -23.4}
{"substituent": "4-cyanophenyl", "molecule": "N#Cc1ccc(C(NBr)C(=O)O)cc1", "product": "COC(=O)C(NBr)c1ccc(C#N)cc1 + O", "reaction_enthalpy_kj_per_mol": -24.4}
{"substituent": "H", "molecule": "O=C(O)CNBr", "product": "COC(=O)CNBr + O", "reaction_enthalpy_kj_per_mol": -22.4}
{"substituent": "difluoromethyl", "molecule": "O=C(O)C(NBr)C(F)F", "product": "COC(=O)C(NBr)C(F)F + O", "reaction_enthalpy_kj_per_mol": -27.6}
{"substituent": "4-fluorophenyl", "molecule": "O=C(O)C(NBr)c1ccc(F)cc1", "product": "COC(=O)C(NBr)c1ccc(F)cc1 + O", "reaction_enthalpy_kj_per_mol": -23.8}
{"substituent": "hydroxymethyl", "molecule": "O=C(O)C(CO)NBr", "product": "COC(=O)C(CO)NBr + O", "reaction_enthalpy_kj_per_mol": -23.3}